## Effects of one substituent (computed, isolated molecules, 298.15 K, machine-learned potential, ±0.6 kcal/mol)

### Bond dissociation enthalpy

substituent	molecule	product	bond dissociation enthalpy (kcal/mol)
propynyl	CC#CNC(=S)NOC(F)(F)F	CC#C[N]C(=S)NOC(F)(F)F + [H]	89.2
acetyl	CC(=O)NC(=S)NOC(F)(F)F	CC(=O)[N]C(=S)NOC(F)(F)F + [H]	93.4
methoxycarbonyl	COC(=O)NC(=S)NOC(F)(F)F	COC(=O)[N]C(=S)NOC(F)(F)F + [H]	96.5
H	NC(=S)NOC(F)(F)F	[NH]C(=S)NOC(F)(F)F + [H]	100.2
cyanomethyl	N#CCNC(=S)NOC(F)(F)F	N#CC[N]C(=S)NOC(F)(F)F + [H]	100.3
methyl	CNC(=S)NOC(F)(F)F	C[N]C(=S)NOC(F)(F)F + [H]	101.1
isopropyl	CC(C)NC(=S)NOC(F)(F)F	CC(C)[N]C(=S)NOC(F)(F)F + [H]	101.5
aminomethyl	NCNC(=S)NOC(F)(F)F	NC[N]C(=S)NOC(F)(F)F + [H]	103.1

substituent	molecule	product	bond dissociation enthalpy (kcal/mol)
H	CC(=O)CC(=O)c1ccccc1	CC(=O)CC(=O)c1[c]cccc1 + [H]	112.7
aminomethyl	CC(=O)CC(=O)c1cccc(CN)c1	CC(=O)CC(=O)c1[c]ccc(CN)c1 + [H]	112.9
methoxycarbonyl	COC(=O)c1cccc(C(=O)CC(C)=O)c1	COC(=O)c1cc[c]c(C(=O)CC(C)=O)c1 + [H]	113.0
ethynyl	C#Cc1cccc(C(=O)CC(C)=O)c1	C#Cc1cc[c]c(C(=O)CC(C)=O)c1 + [H]	113.2
acetyl	CC(=O)CC(=O)c1cccc(C(C)=O)c1	CC(=O)CC(=O)c1[c]ccc(C(C)=O)c1 + [H]	113.4
tert-butyl	CC(=O)CC(=O)c1cccc(C(C)(C)C)c1	CC(=O)CC(=O)c1[c]ccc(C(C)(C)C)c1 + [H]	113.5
acetamido	CC(=O)CC(=O)c1cccc(NC(C)=O)c1	CC(=O)CC(=O)c1[c]ccc(NC(C)=O)c1 + [H]	113.8
methylsulfonyl	CC(=O)CC(=O)c1cccc(S(C)(=O)=O)c1	CC(=O)CC(=O)c1[c]ccc(S(C)(=O)=O)c1 + [H]	114.1

### Deprotonation enthalpy

substituent	molecule	product	deprotonation enthalpy (kcal/mol)
4-pyridyl	C=NOC(=O)Cc1ccncc1	C=NOC(=O)[CH-]c1ccncc1	339.7
4-chlorophenyl	C=NOC(=O)Cc1ccc(Cl)cc1	C=NOC(=O)[CH-]c1ccc(Cl)cc1	343.5
carboxymethyl	C=NOC(=O)CCC(=O)O	C=NOC(=O)[CH-]CC(=O)O	346.0
vinyl	C=CCC(=O)ON=C	C=C[CH-]C(=O)ON=C	351.1
isopropenyl	C=NOC(=O)CC(=C)C	C=NOC(=O)[CH-]C(=C)C	352.9
2-oxopropyl	C=NOC(=O)CCC(C)=O	C=NOC(=O)[CH-]CC(C)=O	357.3
fluoro	C=NOC(=O)CF	C=NOC(=O)[CH-]F	364.0
methoxy	C=NOC(=O)COC	C=NOC(=O)[CH-]OC	365.3